Calculated positions (Å), relaxed molecules. Atoms in the order of the SMILES, hydrogens last

atom x y z
C1 2.741 -1.040 -1.839
S2 2.908 0.194 -0.540
O3 3.771 -0.402 0.502
C4 1.248 0.058 0.079
C5 0.947 -0.440 1.314
C6 -0.452 -0.406 1.567
C7 -1.167 0.127 0.532
C8 -2.620 0.358 0.450
C9 -3.173 1.658 0.056
O10 -3.144 0.562 -0.862
S11 -0.146 0.584 -0.780
H12 2.458 -1.983 -1.377
H13 3.712 -1.118 -2.322
H14 1.988 -0.708 -2.552
H15 1.707 -0.811 1.984
H16 -0.911 -0.758 2.480
H17 -3.222 -0.281 1.085
H18 -4.159 1.943 0.398
H19 -2.487 2.464 -0.175

Bonds of each atom but hydrogen, with their lengths:
C1: S2 1.799, H12 1.088, H13 1.087, H14 1.089
S2: C1 1.799, O3 1.478, C4 1.777
O3: S2 1.478
C4: S2 1.777, C5 1.365, S11 1.720
C5: C4 1.365, C6 1.422, H15 1.079
C6: C5 1.422, C7 1.366, H16 1.081
C7: C6 1.366, C8 1.474, S11 1.724
C8: C7 1.474, C9 1.467, O10 1.427, H17 1.083
C9: C8 1.467, O10 1.430, H18 1.082, H19 1.083
O10: C8 1.427, C9 1.430
S11: C4 1.720, C7 1.724

Double bond: S2=O3
Aromatic bonds: C4:C5, C4:S11, C5:C6, C6:C7, C7:S11

SMILES: C[S@](=O)c1ccc([C@H]2CO2)s1

---

atom x y z
C1 -0.742 3.927 1.835
C2 -1.521 2.894 1.489
C3 -2.900 2.692 2.032
C4 -1.056 1.873 0.508
O5 -1.816 0.994 0.149
C6 0.351 1.956 -0.054
C7 0.691 0.716 -0.855
C8 0.839 -0.498 0.038
O9 0.859 -0.384 1.248
C10 0.991 -1.839 -0.601
C11 1.018 -2.008 -1.984
C12 1.169 -3.271 -2.541
C13 1.289 -4.367 -1.699
Cl14 1.474 -5.944 -2.382
C15 1.262 -4.224 -0.316
C16 1.114 -2.958 0.225
H17 -1.091 4.672 2.537
H18 0.251 4.057 1.433
H19 -3.632 2.686 1.226
H20 -3.153 3.476 2.741
H21 -2.976 1.725 2.526
H22 0.415 2.845 -0.685
H23 1.056 2.085 0.765
H24 1.632 0.854 -1.395
H25 -0.082 0.518 -1.596
H26 0.922 -1.156 -2.642
H27 1.190 -3.410 -3.612
H28 1.356 -5.094 0.316
H29 1.089 -2.814 1.297

Bonds of each atom but hydrogen, with their lengths:
C1: C2 1.339, H17 1.081, H18 1.079
C2: C1 1.339, C3 1.496, C4 1.490
C3: C2 1.496, H19 1.089, H20 1.087, H21 1.089
C4: C2 1.490, O5 1.216, C6 1.517
O5: C4 1.216
C6: C4 1.517, C7 1.515, H22 1.092, H23 1.088
C7: C6 1.515, C8 1.514, H24 1.094, H25 1.089
C8: C7 1.514, O9 1.216, C10 1.493
O9: C8 1.216
C10: C8 1.493, C11 1.394, C16 1.396
C11: C10 1.394, C12 1.389, H26 1.081
C12: C11 1.389, C13 1.387, H27 1.080
C13: C12 1.387, Cl14 1.728, C15 1.391
Cl14: C13 1.728
C15: C13 1.391, C16 1.385, H28 1.079
C16: C10 1.396, C15 1.385, H29 1.082

Double bonds: C1=C2, C4=O5, C8=O9
Aromatic bonds: C10:C11, C10:C16, C11:C12, C12:C13, C13:C15, C15:C16

SMILES: C=C(C)C(=O)CCC(=O)c1ccc(Cl)cc1

---

atom x y z
C1 2.621 -0.955 -0.598
S2 1.378 -0.059 -1.547
C3 0.046 0.116 -0.403
C4 -0.143 -0.968 0.616
C5 -0.786 1.161 -0.554
Si6 -2.347 1.428 0.413
H7 2.281 -1.949 -0.321
H8 3.479 -1.051 -1.260
H9 2.920 -0.398 0.286
H10 -1.052 -0.807 1.193
H11 0.693 -0.999 1.315
H12 -0.208 -1.944 0.135
H13 -0.525 1.893 -1.313
H14 -3.035 2.618 -0.120
H15 -2.068 1.648 1.848
H16 -3.256 0.266 0.313

Bonds of each atom but hydrogen, with their lengths:
C1: S2 1.802, H7 1.086, H8 1.088, H9 1.087
S2: C1 1.802, C3 1.765
C3: S2 1.765, C4 1.500, C5 1.344
C4: C3 1.500, H10 1.089, H11 1.090, H12 1.090
C5: C3 1.344, Si6 1.856, H13 1.086
Si6: C5 1.856, H14 1.474, H15 1.478, H16 1.479

Double bond: C3=C5

SMILES: CS/C(C)=C/[SiH3]

---

atom x y z
C1 -1.535 -1.291 2.129
C2 -1.495 -1.407 0.802
C3 -1.725 -0.274 -0.156
N4 -2.910 -0.469 -0.997
C5 -0.526 -0.067 -1.073
C6 0.758 0.324 -0.339
C7 0.633 1.663 0.323
C8 0.785 1.876 1.630
C9 1.907 0.339 -1.313
C10 3.236 -0.126 -0.933
O11 2.376 -0.940 -1.744
H12 -1.387 -2.142 2.777
H13 -1.718 -0.331 2.597
H14 -1.306 -2.378 0.350
H15 -1.887 0.637 0.425
H16 -2.772 -1.272 -1.601
H17 -3.712 -0.683 -0.416
H18 -0.339 -0.989 -1.631
H19 -0.785 0.706 -1.802
H20 0.982 -0.429 0.422
H21 0.399 2.501 -0.329
H22 1.005 1.059 2.306
H23 0.685 2.863 2.055
H24 1.833 1.069 -2.115
H25 3.389 -0.493 0.075
H26 4.112 0.256 -1.440

Bonds of each atom but hydrogen, with their lengths:
C1: C2 1.333, H12 1.080, H13 1.084
C2: C1 1.333, C3 1.501, H14 1.088
C3: C2 1.501, N4 1.466, C5 1.524, H15 1.093
N4: C3 1.466, H16 1.014, H17 1.013
C5: C3 1.524, C6 1.530, H18 1.094, H19 1.094
C6: C5 1.530, C7 1.499, C9 1.506, H20 1.094
C7: C6 1.499, C8 1.333, H21 1.087
C8: C7 1.333, H22 1.083, H23 1.079
C9: C6 1.506, C10 1.458, O11 1.429, H24 1.087
C10: C9 1.458, O11 1.435, H25 1.084, H26 1.082
O11: C9 1.429, C10 1.435

Double bonds: C1=C2, C7=C8

SMILES: C=C[C@H](N)C[C@H](C=C)[C@H]1CO1

---

atom x y z
C1 -0.271 -1.992 2.914
C2 0.132 -1.842 1.790
C3 0.602 -1.671 0.417
N4 0.904 -0.269 0.142
N5 -0.170 0.590 0.195
C6 -1.018 0.696 -0.876
C7 -2.083 1.749 -0.733
O8 -0.899 -0.016 -1.850
C9 1.926 0.002 -0.740
O10 2.759 -0.799 -1.078
O11 1.922 1.292 -1.122
H12 -0.618 -2.132 3.908
H13 1.519 -2.229 0.251
H14 -0.151 -2.027 -0.289
H15 -0.186 1.248 0.953
H16 -2.147 2.152 0.274
H17 -3.038 1.316 -1.015
H18 -1.858 2.556 -1.428
H19 2.675 1.376 -1.716

Bonds of each atom but hydrogen, with their lengths:
C1: C2 1.203, H12 1.062
C2: C1 1.203, C3 1.461
C3: C2 1.461, N4 1.460, H13 1.086, H14 1.092
N4: C3 1.460, N5 1.376, C9 1.377
N5: N4 1.376, C6 1.370, H15 1.004
C6: N5 1.370, C7 1.504, O8 1.212
C7: C6 1.504, H16 1.087, H17 1.086, H18 1.089
O8: C6 1.212
C9: N4 1.377, O10 1.204, O11 1.345
O10: C9 1.204
O11: C9 1.345, H19 0.963

Double bonds: C6=O8, C9=O10
Triple bond: C1#C2

SMILES: C#CCN(NC(C)=O)C(=O)O

---

atom x y z
C1 -1.416 3.497 0.676
C2 -0.701 2.614 -0.019
C3 -0.841 1.126 0.066
C4 -1.810 0.603 1.104
C5 -1.748 -0.912 1.243
O6 -1.886 -1.562 -0.009
O7 0.459 0.554 0.396
C8 1.262 0.280 -0.634
O9 1.050 0.603 -1.777
C10 2.445 -0.546 -0.195
C11 2.224 -1.999 -0.540
C12 1.565 -2.438 -1.766
O13 0.873 -2.473 -0.502
H14 -1.264 4.557 0.539
H15 -2.173 3.193 1.385
H16 0.039 2.958 -0.730
H17 -1.111 0.734 -0.913
H18 -2.815 0.899 0.798
H19 -1.608 1.057 2.077
H20 -0.809 -1.201 1.716
H21 -2.563 -1.244 1.887
H22 -1.015 -1.882 -0.266
H23 2.585 -0.443 0.879
H24 3.336 -0.188 -0.710
H25 2.928 -2.683 -0.080
H26 1.195 -1.695 -2.458
H27 1.801 -3.415 -2.167

Bonds of each atom but hydrogen, with their lengths:
C1: C2 1.332, H14 1.080, H15 1.081
C2: C1 1.332, C3 1.497, H16 1.082
C3: C2 1.497, C4 1.513, O7 1.458, H17 1.089
C4: C3 1.513, C5 1.523, H18 1.091, H19 1.093
C5: C4 1.523, O6 1.417, H20 1.090, H21 1.090
O6: C5 1.417, H22 0.963
O7: C3 1.458, C8 1.334
C8: O7 1.334, O9 1.207, C10 1.508
O9: C8 1.207
C10: C8 1.508, C11 1.510, H23 1.088, H24 1.090
C11: C10 1.510, C12 1.459, O13 1.432, H25 1.084
C12: C11 1.459, O13 1.441, H26 1.081, H27 1.082
O13: C11 1.432, C12 1.441

Double bonds: C1=C2, C8=O9

SMILES: C=C[C@H](CCO)OC(=O)C[C@@H]1CO1